## Electron affinities of radicals, calculated (isolated molecules, 298.15 K, machine-learned potential, ±1.9 kJ/mol)

radical: anion | electron affinity (kJ/mol)
CC(=O)C(=O)[CH]C1CC1: CC(=O)C(=O)[CH-]C1CC1 | 198
[CH2]C(=O)C(C)=O: [CH2-]C(=O)C(C)=O | 220
[CH2]C(=O)C(=O)CC1CC1: [CH2-]C(=O)C(=O)CC1CC1 | 228
CC(=O)C(=O)[CH]CN: CC(=O)C(=O)[CH-]CN | 234
[CH2]C(=O)C(=O)CCN: [CH2-]C(=O)C(=O)CCN | 236
[CH2]C(=O)C(=O)O: [CH2-]C(=O)C(=O)O | 281